Geometry (computed, isolated molecules, Å, at the energy minimum):

22
C7H12F2O
H -1.7935 0.8175 -2.5349
C 0.7885 -0.5719 1.8355
H 1.4758 -1.4023 1.6671
C 0.4799 0.1635 0.5305
F -0.4358 -1.4046 -2.7776
O -0.9153 0.7224 -2.1546
C -1.6095 -1.1422 -0.6760
H -1.3185 1.0635 1.3657
H 1.2504 0.1095 2.5505
H 0.1448 2.0397 1.5017
C -0.4103 1.3647 0.8489
H -0.1237 -0.9667 2.2841
H 0.4340 -1.7798 -0.4552
H 2.3039 1.3239 0.5846
H -1.9302 -2.1712 -0.7455
C -0.7546 -0.5631 -1.7453
H -0.6879 1.9092 -0.0492
H 2.4461 -0.1770 -0.3361
H 1.5777 1.2008 -1.0236
C 1.7819 0.6564 -0.1022
C -0.1311 -0.8539 -0.4255
F -2.5724 -0.3384 -0.1428
SMILES: CC(C)(C)[C@H]1[C@@H](F)[C@]1(O)F